# Tautomeric equilibria, calculated (isolated molecules, 298.15 K, from a machine-learned potential, ±0.02 eV)

| tautomer A | tautomer B | ΔH (A to B) (eV) | ΔG (A to B) (eV) | B at equilibrium (%) |
| --- | --- | --- | --- | --- |
| CC(C)(C)CNS(=O)(=O)C=C(O)O | CC(C)(C)CNS(=O)(=O)CC(=O)O | -0.628 | -0.651 | >99 |
| CC(C)(C)CNS(=O)(=O)C=C(N)O | CC(C)(C)CNS(=O)(=O)CC(N)=O | -0.605 | -0.629 | >99 |
| CC(C)(C)CNS(=O)(=O)CC(=N)O | CC(C)(C)CNS(=O)(=O)CC(N)=O | -0.567 | -0.582 | >99 |
| CC(C)(C)CNS(=O)(=O)C=CO | CC(C)(C)CNS(=O)(=O)CC=O | -0.095 | -0.134 | >99 |
| CC(C)(C)CNS(=O)(=O)C=[N+]([O-])O | CC(C)(C)CNS(=O)(=O)C[N+](=O)[O-] | -0.532 | -0.530 | >99 |
| CC(C)(C)CS(=O)(=O)NC=C(O)O | CC(C)(C)CS(=O)(=O)NCC(=O)O | -0.797 | -0.832 | >99 |
| CC(C)(C)CS(=O)(=O)NC=CO | CC(C)(C)CS(=O)(=O)NCC=O | -0.253 | -0.250 | >99 |
| CC(C)CNS(=O)(=O)C=C(O)O | CC(C)CNS(=O)(=O)CC(=O)O | -0.620 | -0.641 | >99 |
| CC(C)CS(=O)(=O)NC=C(O)O | CC(C)CS(=O)(=O)NCC(=O)O | -0.843 | -0.854 | >99 |
| CC(C)CS(=O)(=O)NC=CO | CC(C)CS(=O)(=O)NCC=O | -0.187 | -0.201 | >99 |
| CC(C)CS(=O)(=O)NC=[N+]([O-])O | CC(C)CS(=O)(=O)NC[N+](=O)[O-] | -0.557 | -0.543 | >99 |
| CCCNS(=O)(=O)C=C(O)OC | CCCNS(=O)(=O)CC(=O)OC | -0.738 | -0.773 | >99 |
| CCCNS(=O)(=O)C=C(C)O | CCCNS(=O)(=O)CC(C)=O | -0.191 | -0.205 | >99 |
| C=C(O)CS(=O)(=O)NCCC | CCCNS(=O)(=O)CC(C)=O | -0.431 | -0.468 | >99 |